Reaction enthalpies from bond strengths (calculated, isolated molecules, 298.15 K, bond dissociation enthalpies in kcal/mol, ±0.5 kcal/mol)

CC(C)C1CCCC(F)O1 + O -> OC1CCCC(F)O1 + CCC: ΔH 7.8 kcal/mol
  broken: C-C in CC(C)C1CCCC(F)O1 87.6, O-H in O 118.6
  formed: C-O in OC1CCCC(F)O1 100.0, C-H in CCC 98.4